**Calculated bond dissociation enthalpy by substituent (isolated molecules, 298.15 K, machine-learned potential, ±2 kJ/mol)**

{"substituent": "tert-butyl", "molecule": "CC(C)(C)c1cccc(C#N)n1", "product": "CC(C)(C)c1c[c]cc(C#N)n1 + [H]", "bond_dissociation_enthalpy_kj_per_mol": 471}
{"substituent": "aminomethyl", "molecule": "N#Cc1cccc(CN)n1", "product": "N#Cc1c[c]cc(CN)n1 + [H]", "bond_dissociation_enthalpy_kj_per_mol": 471}
{"substituent": "cyclopropyl", "molecule": "N#Cc1cccc(C2CC2)n1", "product": "N#Cc1c[c]cc(C2CC2)n1 + [H]", "bond_dissociation_enthalpy_kj_per_mol": 472}
{"substituent": "methylthio", "molecule": "CSc1cccc(C#N)n1", "product": "CSc1c[c]cc(C#N)n1 + [H]", "bond_dissociation_enthalpy_kj_per_mol": 473}
{"substituent": "ethynyl", "molecule": "C#Cc1cccc(C#N)n1", "product": "C#Cc1c[c]cc(C#N)n1 + [H]", "bond_dissociation_enthalpy_kj_per_mol": 474}
{"substituent": "methoxy", "molecule": "COc1cccc(C#N)n1", "product": "COc1c[c]cc(C#N)n1 + [H]", "bond_dissociation_enthalpy_kj_per_mol": 474}
{"substituent": "bromo", "molecule": "N#Cc1cccc(Br)n1", "product": "N#Cc1c[c]cc(Br)n1 + [H]", "bond_dissociation_enthalpy_kj_per_mol": 474}
{"substituent": "methylsulfonyl", "molecule": "CS(=O)(=O)c1cccc(C#N)n1", "product": "CS(=O)(=O)c1c[c]cc(C#N)n1 + [H]", "bond_dissociation_enthalpy_kj_per_mol": 474}

{"substituent": "isopropyl", "molecule": "CC(C)c1nc2ccc(N)cc2[nH]1", "product": "CC(C)c1nc2ccc(N)[c]c2[nH]1 + [H]", "bond_dissociation_enthalpy_kj_per_mol": 477}
{"substituent": "amino", "molecule": "Nc1ccc2nc(N)[nH]c2c1", "product": "Nc1[c]c2[nH]c(N)nc2cc1 + [H]", "bond_dissociation_enthalpy_kj_per_mol": 477}
{"substituent": "phenyl", "molecule": "Nc1ccc2nc(-c3ccccc3)[nH]c2c1", "product": "Nc1[c]c2[nH]c(-c3ccccc3)nc2cc1 + [H]", "bond_dissociation_enthalpy_kj_per_mol": 478}
{"substituent": "methylthio", "molecule": "CSc1nc2ccc(N)cc2[nH]1", "product": "CSc1nc2ccc(N)[c]c2[nH]1 + [H]", "bond_dissociation_enthalpy_kj_per_mol": 478}
{"substituent": "carbamoyl", "molecule": "NC(=O)c1nc2ccc(N)cc2[nH]1", "product": "NC(=O)c1nc2ccc(N)[c]c2[nH]1 + [H]", "bond_dissociation_enthalpy_kj_per_mol": 480}
{"substituent": "methylsulfonyl", "molecule": "CS(=O)(=O)c1nc2ccc(N)cc2[nH]1", "product": "CS(=O)(=O)c1nc2ccc(N)[c]c2[nH]1 + [H]", "bond_dissociation_enthalpy_kj_per_mol": 481}
{"substituent": "carboxy", "molecule": "Nc1ccc2nc(C(=O)O)[nH]c2c1", "product": "Nc1[c]c2[nH]c(C(=O)O)nc2cc1 + [H]", "bond_dissociation_enthalpy_kj_per_mol": 481}
{"substituent": "nitro", "molecule": "Nc1ccc2nc([N+](=O)[O-])[nH]c2c1", "product": "Nc1[c]c2[nH]c([N+](=O)[O-])nc2cc1 + [H]", "bond_dissociation_enthalpy_kj_per_mol": 481}

{"substituent": "4-pyridyl", "molecule": "CC(=O)CC(Cl)c1ccncc1", "product": "CC(=O)C[CH]c1ccncc1 + [Cl]", "bond_dissociation_enthalpy_kj_per_mol": 303}
{"substituent": "cyclopropyl", "molecule": "CC(=O)CC(Cl)C1CC1", "product": "CC(=O)C[CH]C1CC1 + [Cl]", "bond_dissociation_enthalpy_kj_per_mol": 347}
{"substituent": "phenoxy", "molecule": "CC(=O)CC(Cl)Oc1ccccc1", "product": "CC(=O)C[CH]Oc1ccccc1 + [Cl]", "bond_dissociation_enthalpy_kj_per_mol": 347}
{"substituent": "2-oxopropyl", "molecule": "CC(=O)CC(Cl)CC(C)=O", "product": "CC(=O)C[CH]CC(C)=O + [Cl]", "bond_dissociation_enthalpy_kj_per_mol": 351}
{"substituent": "fluoromethyl", "molecule": "CC(=O)CC(Cl)CF", "product": "CC(=O)C[CH]CF + [Cl]", "bond_dissociation_enthalpy_kj_per_mol": 353}
{"substituent": "H", "molecule": "CC(=O)CCCl", "product": "[CH2]CC(C)=O + [Cl]", "bond_dissociation_enthalpy_kj_per_mol": 353}